## Computed tautomeric equilibria (gas phase, 298.15 K, ±0.6 kcal/mol)

tautomer A,tautomer B,ΔH (A to B) (kcal/mol),ΔG (A to B) (kcal/mol)
COC(=O)c1cccc(NC(=O)c2cccnn2)c1,COC(=O)c1cccc(N=C(O)c2cccnn2)c1,12.1,12.3
CC(=O)OC(N)C(=O)NCC1CC1,C=C(O)OC(N)C(=O)NCC1CC1,28.8,28.8
CC(=O)OC(N)C(=O)NCC1CC1,C=C(O)OC(N)C(O)=NCC1CC1,37.1,38.2
CC(=O)OC(N)C(=O)NCC1CC1,C=C(O)OC(=N)C(O)NCC1CC1,43.3,44.1
CC(=O)OC(N)C(=O)NCC1CC1,CC(=O)OC(=N)C(O)NCC1CC1,22.4,22.4
CS(=O)(=O)C(O)CC=O,CS(=O)(=O)C(O)C=CO,4.6,4.9
CC(=O)NC1CCCC1c1ccccc1,CC(O)=NC1CCCC1c1ccccc1,11.4,11.6
CC(=O)NC1CCCC1c1ccccc1,C=C(O)NC1CCCC1c1ccccc1,24.8,25.4
CC(=O)NC1COC(C=O)C1,C=C(O)NC1COC(=CO)C1,30.5,31.2
CC(=O)NC1COC(C=O)C1,CC(=O)NC1COC(=CO)C1,4.6,4.7
CC(=O)NC1COC(C=O)C1,C=C(O)NC1COC(C=O)C1,26.7,27.2
CC(=O)NC1COC(C=O)C1,CC(O)=NC1COC(=CO)C1,17.7,17.9
C#Cc1cccc(C(=O)NCS)c1,C#Cc1cccc(C(O)=NCS)c1,12.7,12.9
CC(=O)OCC=CC1CCC1,C=C(O)OCC=CC1CCC1,25.8,26.3
COc1ccc(C)nc1,C=C1C=CC(OC)=CN1,25.1,25.5